## Bonds broken and formed (computed, isolated molecules, 298.15 K, bond dissociation enthalpies in kJ/mol, ±2 kJ/mol)

NC(Oc1ccccc1)C(=O)O + O -> OOc1ccccc1 + NCC(=O)O
Broken: O-C in NC(Oc1ccccc1)C(=O)O 203.3, O-H in O 496.4
Formed: O-O in OOc1ccccc1 94.9, C-H in NCC(=O)O 336.1
ΔH = 699.7 - 431.0 = 268.7 kJ/mol